Geometry (calculated, gas phase, Å, at the energy minimum):

CC(=O)c1ccc(S(C)(=O)=O)cn1, C8H9NO3S:

Rotational constants (GHz): 2.071, 0.351, 0.322

22
CC(=O)c1ccc(S(C)(=O)=O)cn1
C -2.841 0.871 0.836
C -3.849 -0.239 0.840
C -0.018 -0.981 -0.554
H 1.513 2.035 -0.352
N -1.233 -0.695 -0.085
C 0.990 -0.027 -0.644
H 2.992 -1.760 0.652
H -4.790 0.141 1.223
C 3.485 -0.926 0.162
O -3.088 1.989 1.235
H -0.791 2.576 0.564
C -1.464 0.562 0.306
O 3.171 0.700 -1.832
O 2.400 -1.659 -2.077
C 0.742 1.284 -0.252
S 2.573 -0.480 -1.284
H 4.472 -1.219 -0.191
C -0.517 1.584 0.240
H 0.160 -1.994 -0.887
H -3.490 -1.066 1.451
H 3.556 -0.063 0.818
H -3.973 -0.632 -0.168

C=Cc1ccc(C2CC2)cc1, C11H12:

Rotational constants (GHz): 3.954, 0.550, 0.502

23
C=Cc1ccc(C2CC2)cc1
H 3.602 2.127 1.202
H -0.957 1.648 1.442
H -2.752 0.696 0.085
C -3.828 -1.048 -1.756
C 2.779 0.202 1.940
H -4.512 -1.549 -2.425
C 3.069 1.239 0.901
H 3.268 0.907 -0.107
H -4.260 -0.390 -1.016
C -0.142 -1.041 -1.177
C -2.510 -1.249 -1.853
H 1.892 -0.842 -0.560
C 1.660 1.067 1.411
H -2.147 -1.932 -2.612
H 3.117 0.380 2.949
C -0.722 0.888 0.708
C 0.605 0.476 0.555
C -1.470 -0.637 -1.018
H 0.093 -1.796 -1.916
C -1.740 0.345 -0.060
H 2.773 -0.833 1.633
H 1.306 1.838 2.081
C 0.877 -0.498 -0.406

C=CC[C@@H]1O[C@H]1NC(C)=O, C7H11NO2:

Rotational constants (GHz): 5.088, 0.475, 0.465

21
C=CC[C@@H]1O[C@H]1NC(C)=O
C -0.510 0.482 -0.371
H -3.227 3.328 -2.356
H -1.195 -0.245 -0.800
C -2.283 2.802 -2.355
N 0.647 -1.392 0.815
C 1.713 -1.883 1.525
H 1.438 0.520 0.688
C -0.357 1.761 -1.145
H -2.099 2.781 -0.270
H -1.862 2.535 -3.316
C 0.510 -0.014 0.541
H 0.398 2.371 -0.646
H 2.220 -3.889 1.052
H 2.130 -3.541 2.776
H 0.002 1.533 -2.151
H -0.156 -1.980 0.680
C -1.657 2.502 -1.219
O 2.656 -1.189 1.847
O -0.659 0.625 1.058
H 0.638 -3.748 1.829
C 1.654 -3.360 1.818

N#CC[C@H]1CC[C@H](CF)CC1, C9H14FN:

Rotational constants (GHz): 3.225, 0.472, 0.428

25
N#CC[C@H]1CC[C@H](CF)CC1
H 0.877 -1.733 1.524
C 0.260 2.865 1.073
C -0.089 -2.605 -0.871
H 0.830 -2.580 -1.461
H -1.257 -1.301 0.358
H 1.435 1.592 -0.145
C 0.495 1.528 0.413
H -1.271 -0.337 -1.917
H 0.470 -0.110 -1.842
C -1.193 -2.987 -1.751
N -2.085 -3.258 -2.435
C 0.616 0.410 1.443
H 1.761 -0.945 0.225
H 0.184 3.664 0.336
H -0.301 0.386 2.043
C -0.634 1.227 -0.570
H -0.694 2.010 -1.329
F 1.315 3.179 1.921
H 0.030 -3.383 -0.116
H -1.587 1.232 -0.031
C -0.320 -1.246 -0.206
H 1.438 0.619 2.126
C -0.443 -0.130 -1.238
C 0.811 -0.944 0.772
H -0.650 2.846 1.677

N#Cc1ccc(C(=O)c2ccccc2)cc1, C14H9NO:

Rotational constants (GHz): 1.477, 0.259, 0.229

25
N#Cc1ccc(C(=O)c2ccccc2)cc1
N 5.211 3.057 0.759
C 3.150 1.669 0.019
C -1.394 -0.863 -0.356
C 0.792 1.219 0.150
C -2.644 -1.051 -0.948
C 3.309 0.617 -0.888
C -0.223 -0.631 -1.249
H 2.299 -0.922 -1.996
C 4.291 2.439 0.427
H -4.486 -1.612 1.837
C 0.943 0.166 -0.752
C -1.262 -0.961 1.030
H -0.292 -0.845 1.492
H 4.290 0.394 -1.280
C -2.374 -1.241 1.816
O -0.205 -1.078 -2.381
H 1.778 2.803 1.219
C 2.204 -0.120 -1.278
H -0.186 1.461 0.541
C 1.890 1.978 0.531
H -4.725 -1.440 -0.619
H -2.266 -1.332 2.887
C -3.756 -1.309 -0.159
C -3.621 -1.405 1.224
H -2.724 -0.993 -2.024